## Reaction thermochemistry, calculated (gas phase, 298.15 K, from a machine-learned potential, ±1.9 kJ/mol)

reaction: type; heat of reaction (kJ/mol)
CCC1C=N1 + ClCl = ClCCC1C=N1 + Cl: chlorination of a saturated carbon; -123
CCC1C=N1 + ClCl = CCC1(Cl)C=N1 + Cl: chlorination of a saturated carbon; -135
CCC1C=N1 + C = CC + CC1C=N1: exchange of groups with methane; 11
CCC1C=N1 + [H][H] = CCC1CN1: hydrogenation of the C=N bond; -148